## Computed tautomers (isolated molecules, 298.15 K, machine-learned potential, ±3 kJ/mol)

{"tautomer_a": "Cc1oc(CN)cc1C(=N)O", "tautomer_b": "Cc1oc(CN)cc1C(N)=O", "delta_h_a_to_b_kj_per_mol": -50, "delta_g_a_to_b_kj_per_mol": -50}
{"tautomer_a": "C=C(O)CC=C(N)Cc1ccccc1", "tautomer_b": "CC(=O)CCC(=N)Cc1ccccc1", "delta_h_a_to_b_kj_per_mol": -62, "delta_g_a_to_b_kj_per_mol": -65}
{"tautomer_a": "CC(=O)CC=C(N)Cc1ccccc1", "tautomer_b": "CC(=O)CCC(=N)Cc1ccccc1", "delta_h_a_to_b_kj_per_mol": -6, "delta_g_a_to_b_kj_per_mol": -7}
{"tautomer_a": "CC(O)=CC=C(N)Cc1ccccc1", "tautomer_b": "CC(=O)CCC(=N)Cc1ccccc1", "delta_h_a_to_b_kj_per_mol": -44, "delta_g_a_to_b_kj_per_mol": -46}
{"tautomer_a": "C=C(O)CCC(N)=Cc1ccccc1", "tautomer_b": "CC(=O)CCC(=N)Cc1ccccc1", "delta_h_a_to_b_kj_per_mol": -57, "delta_g_a_to_b_kj_per_mol": -62}